## Conformers (calculated, isolated molecules, atoms numbered as in the SMILES, hydrogens last, machine-learned potential, ±0.1 kcal/mol)

### CC(=O)O/C=C/[C@H]1C[C@H]1C=O

conformer: shape | ΔE (kcal/mol)
1: C1-C2-O4-C5 178°; C2-O4-C5-C6 177°; C5-C6-C7-C8 149°; C8-C9-C10-O11 19° | 0.00
2: C1-C2-O4-C5 178°; C2-O4-C5-C6 175°; C5-C6-C7-C8 -118°; C8-C9-C10-O11 -148° | 2.69
3: C1-C2-O4-C5 -177°; C2-O4-C5-C6 -173°; C5-C6-C7-C8 -113°; C8-C9-C10-O11 -148° | 2.73

### CC(=O)O/C=C\[C@H]1C[C@H]1C=O

1: C1-C2-O4-C5 -180°; C2-O4-C5-C6 -178°; C5-C6-C7-C8 149°; C8-C9-C10-O11 20° | 0.00
2: C1-C2-O4-C5 -176°; C2-O4-C5-C6 166°; C5-C6-C7-C8 -120°; C8-C9-C10-O11 -147° | 0.25
3: C1-C2-O4-C5 179°; C2-O4-C5-C6 178°; C5-C6-C7-C8 39°; C8-C9-C10-O11 -147° | 2.07
4: C1-C2-O4-C5 174°; C2-O4-C5-C6 -59°; C5-C6-C7-C8 -123°; C8-C9-C10-O11 -147° | 2.40

### CC(=O)O/C=C\[C@H]1C[C@@H]1C=O

1: C1-C2-O4-C5 179°; C2-O4-C5-C6 179°; C5-C6-C7-C8 153°; C8-C9-C10-O11 -26° | 0.00
2: C1-C2-O4-C5 179°; C2-O4-C5-C6 168°; C5-C6-C7-C8 -123°; C8-C9-C10-O11 153° | 1.50
3: C1-C2-O4-C5 179°; C2-O4-C5-C6 177°; C5-C6-C7-C8 -32°; C8-C9-C10-O11 -30° | 1.54
4: C1-C2-O4-C5 -179°; C2-O4-C5-C6 179°; C5-C6-C7-C8 40°; C8-C9-C10-O11 -31° | 1.79
5: C1-C2-O4-C5 -175°; C2-O4-C5-C6 65°; C5-C6-C7-C8 177°; C8-C9-C10-O11 -27° | 2.29